Enthalpies of isomers, calculated (isolated molecules, 298.15 K)

**C6H11N5O (±0.5 kcal/mol)**

isomer,ΔH relative to the lowest isomer listed (kcal/mol)
CCO/N=C\c1nnc(CN)[nH]1,54.4
CN(/C=N/O)[C@@H](N)c1cnc[nH]1,48.5
CCNc1cc(O)nnc1NN,40.4
CNc1nc(OC)ncc1NN,31.4
CCNC(=O)c1nnc(CN)[nH]1,0.0

**C4H6O3 (±0.17 kcal/mol)**

isomer,ΔH relative to the lowest isomer listed (kcal/mol)
CC(=O)O/C=C/O,3.6
CC(=O)O/C=C\O,0.0

**C14H24F3NO (±0.3 kcal/mol)**

isomer,ΔH relative to the lowest isomer listed (kcal/mol)
CC(C)[C@@]12CC[C@@H](CO)[C@H]1NCC[C@H](C(F)(F)F)C2,7.9
CC(C)[C@@]12CC[C@H](CO)[C@@H]1NCC[C@@H](C(F)(F)F)C2,5.6
CC(C)[C@@]12CC[C@@H](CO)[C@@H]1NCC[C@@H](C(F)(F)F)C2,3.3
CC(C)[C@@]12CC[C@@H](CO)[C@@H]1NCC[C@H](C(F)(F)F)C2,0.0

**C3H5N3O2S (±0.4 kcal/mol)**

isomer,ΔH relative to the lowest isomer listed (kcal/mol)
C=CNC(=S)N[N+](=O)[O-],114.4
CS(=O)(=O)/C=C/N=[N+]=[N-],92.0
C[S@@](=O)CC(=O)N=[N+]=[N-],82.2
CS(=O)(=O)c1nc[nH]n1,53.2
NC(=O)NC(=S)NC=O,0.0

**C10H11FN4O4S (±0.3 kcal/mol)**

isomer,ΔH relative to the lowest isomer listed (kcal/mol)
COC(=O)N(C(=O)c1cn(C)cn1)[C@@]1(F)S[C@H]1/C=N\O,2.0
COC(=O)N(C(=O)c1cn(C)cn1)[C@@]1(F)S[C@@H]1/C=N\O,1.0
COC(=O)N(C(=O)c1cn(C)cn1)[C@@]1(F)S[C@@H]1/C=N/O,0.7
COC(=O)N(C(=O)c1cn(C)cn1)[C@@]1(F)S[C@H]1/C=N/O,0.0

**C7H13NO (±0.19 kcal/mol)**

isomer,ΔH relative to the lowest isomer listed (kcal/mol)
C1CC[C@@H]2CO[C@H]2NC1,4.9
C1CC[C@@H]2CO[C@@H]2NC1,0.0

**C15H16ClF2N3O2S (±0.3 kcal/mol)**

isomer,ΔH relative to the lowest isomer listed (kcal/mol)
C[C@@](F)(CCl)c1c(O[C@]2(C)SCc3[nH]ccc3[C@@H]2F)cnnc1O,3.0
C[C@](F)(CCl)c1c(O[C@]2(C)SCc3[nH]ccc3[C@H]2F)cnnc1O,1.1
C[C@@](F)(CCl)c1c(O[C@]2(C)SCc3[nH]ccc3[C@H]2F)cnnc1O,0.7
C[C@](F)(CCl)c1c(O[C@]2(C)SCc3[nH]ccc3[C@@H]2F)cnnc1O,0.0

**C10H15NO4 (±0.7 kcal/mol)**

isomer,ΔH relative to the lowest isomer listed (kcal/mol)
CC(C)(C)COC(=O)c1ccc(NO)o1,14.8
O=C(O)[C@@]12CCC[C@@H]1[C@H](/C=N/O)CCO2,0.0